**Conformers, computed (isolated molecules, atoms numbered as in the SMILES, hydrogens last, from a machine-learned potential, ±0.4 kJ/mol)**

CN(CC(F)(F)F)c1ncncc1N(O)/C=C\c1cscn1:

conformer	shape	ΔE (kJ/mol)
1	C1-N2-C3-C4 -72°; N2-C3-C4-F5 -57°; C1-N2-C8-N9 10°; C12-C13-N14-O15 15°; C13-N14-O15-H30 145°; hydrogen bond O15-H···N22 1.79 Å	0.00
2	C1-N2-C3-C4 96°; N2-C3-C4-F5 180°; C1-N2-C8-N9 127°; C12-C13-N14-O15 -10°; C13-N14-O15-H30 -147°; hydrogen bond O15-H···N22 1.77 Å	0.68
3	C1-N2-C3-C4 -65°; N2-C3-C4-F5 -161°; C1-N2-C8-N9 -7°; C12-C13-N14-O15 -12°; C13-N14-O15-H30 -144°; hydrogen bond O15-H···N22 1.80 Å	5.91
4	C1-N2-C3-C4 -82°; N2-C3-C4-F5 61°; C1-N2-C8-N9 -165°; C12-C13-N14-O15 -95°; C13-N14-O15-H30 -156°; hydrogen bond O15-H···N22 1.74 Å	6.78
5	C1-N2-C3-C4 -69°; N2-C3-C4-F5 -48°; C1-N2-C8-N9 155°; C12-C13-N14-O15 -27°; C13-N14-O15-H30 -148°; hydrogen bond O15-H···N22 1.78 Å	10.32

CN(CC(F)(F)F)c1nncnc1NO:

conformer	shape	ΔE (kJ/mol)
1	C1-N2-C3-C4 -87°; N2-C3-C4-F5 -58°; C1-N2-C8-N9 -9°; N12-C13-N14-O15 12°; C13-N14-O15-H23 -6°; hydrogen bond O15-H···N12 1.94 Å	0.00
2	C1-N2-C3-C4 -93°; N2-C3-C4-F5 59°; C1-N2-C8-N9 -112°; N12-C13-N14-O15 -13°; C13-N14-O15-H23 7°; hydrogen bond O15-H···N12 1.97 Å	2.96
3	C1-N2-C3-C4 70°; N2-C3-C4-F5 57°; C1-N2-C8-N9 -12°; N12-C13-N14-O15 12°; C13-N14-O15-H23 -6°; hydrogen bond O15-H···N12 1.93 Å	5.36
4	C1-N2-C3-C4 -136°; N2-C3-C4-F5 -56°; C1-N2-C8-N9 -111°; N12-C13-N14-O15 -13°; C13-N14-O15-H23 6°; hydrogen bond O15-H···N12 1.97 Å	5.58

CN(CC(F)F)C1(S(=O)(=O)N[C@H]2CCSCS2)CCCC1:

conformer	shape	ΔE (kJ/mol)
1	C1-N2-C3-C4 87°; N2-C3-C4-F5 -171°; C1-N2-C7-S8 70°; N2-C7-S8-O9 40°; C7-S8-N11-C12 120°; N11 on C12 equatorial	0.00
2	C1-N2-C3-C4 -100°; N2-C3-C4-F5 60°; C1-N2-C7-S8 97°; N2-C7-S8-O9 59°; C7-S8-N11-C12 100°; N11 on C12 axial	3.97
3	C1-N2-C3-C4 -95°; N2-C3-C4-F5 65°; C1-N2-C7-S8 -75°; N2-C7-S8-O9 -66°; C7-S8-N11-C12 -109°; N11 on C12 equatorial	4.78
4	C1-N2-C3-C4 75°; N2-C3-C4-F5 89°; C1-N2-C7-S8 -50°; N2-C7-S8-O9 -48°; C7-S8-N11-C12 97°; N11 on C12 axial	11.47
5	C1-N2-C3-C4 -89°; N2-C3-C4-F5 172°; C1-N2-C7-S8 -73°; N2-C7-S8-O9 68°; C7-S8-N11-C12 99°	14.60

CN(CC(F)F)[C@H]1[C@H](CO)[C@]2(C)[C@H]1CN[C@H]1CCCC[C@H]12:

conformer	shape	ΔE (kJ/mol)
1	C1-N2-C3-C4 111°; N2-C3-C4-F5 -173°; C1-N2-C7-C8 -171°; C7-C8-C9-O10 77°; C8-C9-O10-H32 47°	0.00
2	C1-N2-C3-C4 -58°; N2-C3-C4-F5 -64°; C1-N2-C7-C8 -174°; C7-C8-C9-O10 -169°; C8-C9-O10-H32 -178°	1.92
3	C1-N2-C3-C4 83°; N2-C3-C4-F5 170°; C1-N2-C7-C8 -173°; C7-C8-C9-O10 -27°; C8-C9-O10-H32 -178°	3.27
4	C1-N2-C3-C4 66°; N2-C3-C4-F5 -70°; C1-N2-C7-C8 58°; C7-C8-C9-O10 -173°; C8-C9-O10-H32 63°	6.59
5	C1-N2-C3-C4 77°; N2-C3-C4-F5 167°; C1-N2-C7-C8 -175°; C7-C8-C9-O10 -31°; C8-C9-O10-H32 76°	6.61

CN(CC(F)F)[C@H]1[C@@H](CO)[C@@]2(C)[C@H]3CCCC[C@H]3NC[C@H]12:

conformer	shape	ΔE (kJ/mol)
1	C1-N2-C3-C4 65°; N2-C3-C4-F5 165°; C1-N2-C7-C8 89°; C7-C8-C9-O10 -68°; C8-C9-O10-H32 69°; hydrogen bond O10-H···N2 2.09 Å	0.00
2	C1-N2-C3-C4 -98°; N2-C3-C4-F5 -63°; C1-N2-C7-C8 89°; C7-C8-C9-O10 -70°; C8-C9-O10-H32 74°; hydrogen bond O10-H···N2 2.14 Å	2.32
3	C1-N2-C3-C4 81°; N2-C3-C4-F5 -174°; C1-N2-C7-C8 -161°; C7-C8-C9-O10 42°; C8-C9-O10-H32 -62°; hydrogen bond O10-H···N2 2.05 Å	4.56
4	C1-N2-C3-C4 80°; N2-C3-C4-F5 66°; C1-N2-C7-C8 -162°; C7-C8-C9-O10 44°; C8-C9-O10-H32 -63°; hydrogen bond O10-H···N2 2.08 Å	4.90
5	C1-N2-C3-C4 -82°; N2-C3-C4-F5 -171°; C1-N2-C7-C8 89°; C7-C8-C9-O10 -72°; C8-C9-O10-H32 72°; hydrogen bond O10-H···N2 2.16 Å	11.45

CN(CC(F)F)c1ccccc1S(=O)(=O)c1nnc[nH]1:

conformer	shape	ΔE (kJ/mol)
1	C1-N2-C3-C4 -62°; N2-C3-C4-F5 75°; C1-N2-C7-C8 -42°; C11-C12-S13-O14 -127°; C12-S13-C16-N17 -63°	0.00
2	C1-N2-C3-C4 -58°; N2-C3-C4-F5 -175°; C1-N2-C7-C8 -45°; C11-C12-S13-O14 -123°; C12-S13-C16-N17 -57°	1.37
3	C1-N2-C3-C4 -77°; N2-C3-C4-F5 -170°; C1-N2-C7-C8 -34°; C11-C12-S13-O14 -125°; C12-S13-C16-N17 93°	4.85
4	C1-N2-C3-C4 -80°; N2-C3-C4-F5 -171°; C1-N2-C7-C8 -88°; C11-C12-S13-O14 2°; C12-S13-C16-N17 -62°	6.65
5	C1-N2-C3-C4 64°; N2-C3-C4-F5 59°; C1-N2-C7-C8 89°; C11-C12-S13-O14 -130°; C12-S13-C16-N17 -45°	6.99